Enthalpies of homolysis (computed, gas phase, 298.15 K, some bonds left out, ±0.02 eV):

BCO

bond	radicals formed	enthalpy of homolysis (eV)
C-B	[BH2] + [CH2]O	4.240
C-O	B[CH2] + hydroxyl radical, [OH]	3.595
B-H	[BH]CO + hydrogen atom, [H]	4.511
C-H	B[CH]O + hydrogen atom, [H]	3.218

O=[N+]([O-])c1ccc2ccc(F)nc2c1

bond	radicals formed	enthalpy of homolysis (eV)
C-F	O=[N+]([O-])c1ccc2cc[c]nc2c1 + fluorine atom, [F]	5.462
C-H	O=[N+]([O-])c1[c]cc2ccc(F)nc2c1 + hydrogen atom, [H]	5.034
C-H	O=[N+]([O-])c1c[c]c2ccc(F)nc2c1 + hydrogen atom, [H]	4.933
C-H	O=[N+]([O-])c1ccc2[c]cc(F)nc2c1 + hydrogen atom, [H]	4.934
C-H	O=[N+]([O-])c1ccc2c[c]c(F)nc2c1 + hydrogen atom, [H]	5.002
C-H	O=[N+]([O-])c1[c]c2nc(F)ccc2cc1 + hydrogen atom, [H]	5.123
C-N	O=[N+][O-] + Fc1ccc2cc[c]cc2n1	3.134

N#Cc1cc(O)[nH]n1

bond	radicals formed	enthalpy of homolysis (eV)
C-C	[C]#N + Oc1c[c]n[nH]1	5.907
C-O	N#Cc1c[c][nH]n1 + hydroxyl radical, [OH]	5.057
C-H	N#Cc1[c]c(O)[nH]n1 + hydrogen atom, [H]	5.311
O-H	N#Cc1cc([O])[nH]n1 + hydrogen atom, [H]	3.449
N-H	N#CC1=N[N]C(O)=C1 + hydrogen atom, [H]	4.175

c1ncc2c(n1)CNCC2

bond	radicals formed	enthalpy of homolysis (eV)
C-H	[c]1ncc2c(n1)CNCC2 + hydrogen atom, [H]	4.704
C-H	[c]1ncnc2c1CCNC2 + hydrogen atom, [H]	4.592
C-H	[CH]1NCCc2cncnc21 + hydrogen atom, [H]	3.330
N-H	c1ncc2c(n1)C[N]CC2 + hydrogen atom, [H]	4.126
C-H	[CH]1Cc2cncnc2CN1 + hydrogen atom, [H]	3.996
C-H	[CH]1CNCc2ncncc21 + hydrogen atom, [H]	3.793

CCC1CC(C#N)CO1

bond	radicals formed	enthalpy of homolysis (eV)
C-C	methyl radical, [CH3] + [CH2]C1CC(C#N)CO1	3.969
C-C	ethyl radical, [CH2]C + N#CC1C[CH]OC1	3.740
C-C	CCC1C[CH]CO1 + [C]#N	5.118
C-H	[CH2]CC1CC(C#N)CO1 + hydrogen atom, [H]	4.417
C-H	C[CH]C1CC(C#N)CO1 + hydrogen atom, [H]	4.339
C-H	CC[C]1CC(C#N)CO1 + hydrogen atom, [H]	4.075
C-H	CCC1[CH]C(C#N)CO1 + hydrogen atom, [H]	4.320
C-H	CCC1C[C](C#N)CO1 + hydrogen atom, [H]	3.888
C-H	CCC1CC(C#N)[CH]O1 + hydrogen atom, [H]	4.118

N=C(CCC(=O)O)OCc1ccncc1

bond	radicals formed	enthalpy of homolysis (eV)
C-C	N=[C]OCc1ccncc1 + [CH2]CC(=O)O	4.140
C-C	[CH2]C(=N)OCc1ccncc1 + [CH2]C(=O)O	3.505
C-C	[CH2]CC(=N)OCc1ccncc1 + O=[C]O	4.071
C-O	N=C(CC[C]=O)OCc1ccncc1 + hydroxyl radical, [OH]	4.797
C-O	N=[C]CCC(=O)O + [O]Cc1ccncc1	4.257
C-O	N=C([O])CCC(=O)O + [CH2]c1ccncc1	2.942
C-C	[CH2]OC(=N)CCC(=O)O + [c]1ccncc1	4.406
N-H	[N]=C(CCC(=O)O)OCc1ccncc1 + hydrogen atom, [H]	4.301
C-H	N=C([CH]CC(=O)O)OCc1ccncc1 + hydrogen atom, [H]	4.156
C-H	N=C(C[CH]C(=O)O)OCc1ccncc1 + hydrogen atom, [H]	4.133
O-H	N=C(CCC([O])=O)OCc1ccncc1 + hydrogen atom, [H]	4.793
C-H	N=C(CCC(=O)O)O[CH]c1ccncc1 + hydrogen atom, [H]	3.731
C-H	N=C(CCC(=O)O)OCc1[c]cncc1 + hydrogen atom, [H]	4.913
C-H	N=C(CCC(=O)O)OCc1c[c]ncc1 + hydrogen atom, [H]	4.663